# Isomers of C19H28N2 (computed, isolated molecules, 298.15 K, ±0.3 kcal/mol)

isomer: relative enthalpy (kcal/mol)
CC(C)(C)[C@@]1(/C=C\c2ccccc2)CN[C@@H]2CCNC[C@@H]21: 6.4
CC(C)(C)[C@@]1(/C=C/c2ccccc2)CN[C@H]2CCNC[C@H]21: 1.8
CC(C)(C)[C@@]1(/C=C/c2ccccc2)CN[C@H]2CCNC[C@@H]21: 0.0
CC(C)(C)[C@@]1(/C=C/c2ccccc2)CN[C@@H]2CCNC[C@@H]21: 0.1